Proton affinities (calculated, isolated molecules, 298.15 K, ±0.02 eV):

CC(CS(C)(=O)=O)C(C)(C)C

ion formed: atom, proton affinity (eV)
CC(CS(C)(=O)=[OH+])C(C)(C)C: O, 8.552

CC(CS(C)(=O)=O)C(F)(F)F

CC(CS(C)(=O)=[OH+])C(F)(F)F: O, 8.348

CC(CS(C)(=O)=O)C(N)=O

CC(CS(C)(=O)=O)C(N)=[OH+]: O, 9.430